A distorted molecule, calculated positions (Å) and forces (eV/Å, ±0.009). Atoms in the order of the SMILES, hydrogens last

## CC(=O)C/C=C/C=C/CF

Energy above the relaxed shape: 1.60 eV

21
positions, forces
C 0.93 -1.24 3.92 -1.10 -2.08 1.07
C 0.12 -1.18 2.69 -2.38 0.30 -1.26
O -0.63 -2.10 2.33 1.65 1.88 0.46
C 0.18 0.26 1.96 2.54 -6.52 -4.05
C -0.49 0.09 0.61 1.83 2.16 -2.04
C 0.12 0.51 -0.59 -0.74 -1.05 3.16
C -0.64 0.42 -1.81 4.57 1.48 -3.94
C 0.01 0.73 -3.05 0.03 0.71 4.43
C -0.70 0.73 -4.33 4.88 0.98 -1.38
F -0.66 2.03 -4.92 -0.12 -1.05 0.40
H 0.57 -2.10 4.53 0.65 0.35 -0.62
H 0.80 -0.41 4.55 0.04 1.30 0.32
H 1.94 -1.34 3.62 1.23 -0.13 0.04
H -0.29 0.88 2.54 -2.30 3.74 3.32
H 1.27 0.43 1.83 -0.71 0.48 0.23
H -1.53 -0.15 0.54 -0.16 -0.36 0.30
H 1.18 0.87 -0.58 -1.20 -0.36 -0.26
H -1.59 0.02 -1.83 -1.94 -0.56 0.21
H 1.08 1.12 -3.00 -1.66 -0.69 -0.19
H -1.64 0.47 -4.16 -4.08 -1.15 0.01
H -0.09 0.04 -4.96 -1.03 0.58 -0.21